**Calculated bond dissociation enthalpy by substituent (gas phase, 298.15 K, ±0.5 kcal/mol)**

substituent: molecule, product, bond dissociation enthalpy (kcal/mol)
- nitro: NC(C[N+](=O)[O-])C[N+](=O)[O-], N[C](C[N+](=O)[O-])C[N+](=O)[O-] + [H], 86.9
- aminomethyl: NCCC(N)C[N+](=O)[O-], NCC[C](N)C[N+](=O)[O-] + [H], 87.3
- vinyl: C=CCC(N)C[N+](=O)[O-], C=CC[C](N)C[N+](=O)[O-] + [H], 88.9
- amino: NCC(N)C[N+](=O)[O-], NC[C](N)C[N+](=O)[O-] + [H], 88.9
- cyano: N#CCC(N)C[N+](=O)[O-], N#CC[C](N)C[N+](=O)[O-] + [H], 89.5
- formyl: NC(CC=O)C[N+](=O)[O-], N[C](CC=O)C[N+](=O)[O-] + [H], 89.7
- methoxy: COCC(N)C[N+](=O)[O-], COC[C](N)C[N+](=O)[O-] + [H], 90.6
- acetamido: CC(=O)NCC(N)C[N+](=O)[O-], CC(=O)NC[C](N)C[N+](=O)[O-] + [H], 90.8

- carbamoyl: C=Cc1cscc1C(N)=O, C=Cc1cs[c]c1C(N)=O + [H], 117.0
- acetyl: C=Cc1cscc1C(C)=O, C=Cc1cs[c]c1C(C)=O + [H], 117.0
- acetoxy: C=Cc1cscc1OC(C)=O, C=Cc1cs[c]c1OC(C)=O + [H], 117.4
- hydroxymethyl: C=Cc1cscc1CO, C=Cc1cs[c]c1CO + [H], 117.6
- vinyl: C=Cc1cscc1C=C, C=Cc1[c]scc1C=C + [H], 117.7
- phenyl: C=Cc1cscc1-c1ccccc1, C=Cc1cs[c]c1-c1ccccc1 + [H], 117.9
- acetamido: C=Cc1cscc1NC(C)=O, C=Cc1cs[c]c1NC(C)=O + [H], 118.2
- chloro: C=Cc1cscc1Cl, C=Cc1cs[c]c1Cl + [H], 119.7

- hydroxy: O=CC(O)NC(=O)c1ccccc1, O=C[C](O)NC(=O)c1ccccc1 + [H], 73.1
- formyl: O=CC(C=O)NC(=O)c1ccccc1, O=C[C](C=O)NC(=O)c1ccccc1 + [H], 77.2
- carboxy: O=CC(NC(=O)c1ccccc1)C(=O)O, O=C[C](NC(=O)c1ccccc1)C(=O)O + [H], 78.0
- methyl: CC(C=O)NC(=O)c1ccccc1, C[C](C=O)NC(=O)c1ccccc1 + [H], 78.7
- H: O=CCNC(=O)c1ccccc1, O=C[CH]NC(=O)c1ccccc1 + [H], 79.5
- acetyl: CC(=O)C(C=O)NC(=O)c1ccccc1, CC(=O)[C](C=O)NC(=O)c1ccccc1 + [H], 79.6
- isopropyl: CC(C)C(C=O)NC(=O)c1ccccc1, CC(C)[C](C=O)NC(=O)c1ccccc1 + [H], 80.8
- methoxycarbonyl: COC(=O)C(C=O)NC(=O)c1ccccc1, COC(=O)[C](C=O)NC(=O)c1ccccc1 + [H], 81.1